## Calculated bond lengths and angles of CC(C)(C)[C@@H](CO)CC(=O)O (isolated molecules, atoms numbered as in the SMILES, hydrogens last)

| bond | length (Å) |
| --- | --- |
| C1-C2 | 1.531 |
| C2-C3 | 1.530 |
| C2-C4 | 1.530 |
| C2-C5 | 1.550 |
| C5-C6 | 1.531 |
| C6-O7 | 1.418 |
| C5-C8 | 1.527 |
| C8-C9 | 1.503 |
| C9=O10 | 1.207 |
| C9-O11 | 1.346 |

| angle | value (degrees) |
| --- | --- |
| C1-C2-C3 | 107.5 |
| C1-C2-C4 | 108.9 |
| C1-C2-C5 | 110.0 |
| C3-C2-C4 | 108.9 |
| C3-C2-C5 | 109.4 |
| C4-C2-C5 | 111.9 |
| C2-C5-C6 | 112.8 |
| C2-C5-C8 | 112.7 |
| C6-C5-C8 | 109.6 |
| C5-C6-O7 | 113.0 |
| C5-C8-C9 | 113.7 |
| C8-C9-O10 | 126.7 |
| C8-C9-O11 | 111.3 |
| O10-C9-O11 | 122.0 |